Calculated isomers (isolated molecules, 298.15 K):

C12H12N2O3 (±3 kJ/mol):

isomer: ΔH relative to the lowest isomer listed (kJ/mol)
- COc1ccc(/C=N/OC(=O)CCC#N)cc1: 0.0
- COC/C=N\OC(=O)Cc1ccc(C#N)cc1: 35.8

C11H11NS (±2 kJ/mol):

- N#C[C@@H]1CCC=C[C@H]1c1cccs1: 0.0
- C=C[C@@H](SC#N)c1ccc(C)cc1: 24.8
- S[C@H]1C=C[C@H](c2ccncc2)C=C1: 29.5
- C=C[C@@H](Cc1ccccc1)SC#N: 29.7
- N#CC/C(=C/c1cccs1)C1CC1: 99.8
- N#CC/C=C(/c1cccs1)C1CC1: 103.8
- N#CC/C=C/[C@@H]1C[C@@H]1c1cccs1: 104.1
- C#CCCC(=S)c1ccc(N)cc1: 119.6

C14H20O2 (±1.1 kJ/mol):

- C#C[C@@]12CCCC[C@@H]1CC[C@@H]1OC[C@@H](O)[C@@H]12: 0.0
- C#C[C@@]12CCCC[C@@H]1CC[C@H]1OC[C@@H](O)[C@@H]12: 0.8
- C#C[C@@]12CCCC[C@@H]1CC[C@@H]1OC[C@H](O)[C@H]12: 2.3
- C#C[C@@]12CCCC[C@@H]1CC[C@@H]1OC[C@@H](O)[C@H]12: 22.8

C9H8ClFN2 (±2 kJ/mol):

- N#C[C@@](N)(F)Cc1ccc(Cl)cc1: 0.0
- N#C[C@@](N)(CCl)c1ccc(F)cc1: 21.5